# Heats of reaction, computed (isolated molecules, 298.15 K, from a machine-learned potential, ±0.02 eV)

reaction: type; ΔH (eV); Gibbs energy of reaction (eV); log10 K
- COC1CC1CN + [H][H] → COCCCCN: opening of the three-membered ring with hydrogen; -1.503; -1.165; 19.7
- COC1CC1CN + [H][H] → COCC(C)CN: opening of the three-membered ring with hydrogen; -1.580; -1.245; 21.0